## Reaction energies, calculated (gas phase, 298.15 K, from a machine-learned potential, ±0.03 eV)

reaction: type; reaction enthalpy (eV)
- O=[N+]([O-])c1ccnc(Br)n1 + 3 [H][H] (hydrogen) → Nc1ccnc(Br)n1 + 2 O (water): reduction of the nitro group with hydrogen; -5.422
- O=[N+]([O-])c1ccnc(Br)n1 + Cl (hydrogen chloride) → O=[N+]([O-])c1ccnc(Cl)n1 + Br (hydrogen bromide): exchange of bromine for chlorine; 0.005
- O=[N+]([O-])c1ccnc(Br)n1 + ClCl (chlorine) → O=[N+]([O-])c1nc(Br)ncc1Cl + Cl (hydrogen chloride): chlorination of the aromatic ring; -0.964
- O=[N+]([O-])c1ccnc(Br)n1 + ClCl (chlorine) → O=[N+]([O-])c1cc(Cl)nc(Br)n1 + Cl (hydrogen chloride): chlorination of the aromatic ring; -1.247
- O=[N+]([O-])c1ccnc(C2CC2)n1 + ClCl (chlorine) → O=[N+]([O-])c1ccnc(C2CC2Cl)n1 + Cl (hydrogen chloride): chlorination of a saturated carbon; -1.179
- O=[N+]([O-])c1ccnc(C2CC2)n1 + O[N+](=O)[O-] (nitric acid) → O=[N+]([O-])c1cnc(C2CC2)nc1[N+](=O)[O-] + O (water): nitration of the aromatic ring with nitric acid; -0.805
- O=[N+]([O-])c1ccnc(C2CC2)n1 + [H][H] (hydrogen) → CCCc1nccc([N+](=O)[O-])n1: opening of the three-membered ring with hydrogen; -1.458
- O=[N+]([O-])c1ccnc(C2CC2)n1 + ClCl (chlorine) → O=[N+]([O-])c1nc(C2CC2)ncc1Cl + Cl (hydrogen chloride): chlorination of the aromatic ring; -0.982
- O=[N+]([O-])c1ccnc(CO)n1 + O[N+](=O)[O-] (nitric acid) → O=[N+]([O-])c1cc([N+](=O)[O-])nc(CO)n1 + O (water): nitration of the aromatic ring with nitric acid; -0.999
- O=[N+]([O-])c1ccnc(CO)n1 + C (methane) → CO (methanol) + Cc1nccc([N+](=O)[O-])n1: exchange of groups with methane; 0.220
- O=[N+]([O-])c1ccnc(CO)n1 → O=Cc1nccc([N+](=O)[O-])n1 + [H][H] (hydrogen): loss of hydrogen from the alcohol; 1.016
- O=[N+]([O-])c1ccnc(CO)n1 + ClCl (chlorine) → O=[N+]([O-])c1nc(CO)ncc1Cl + Cl (hydrogen chloride): chlorination of the aromatic ring; -0.969
- O=[N+]([O-])c1ccnc(Cc2ccccc2)n1 + ClCl (chlorine) → O=[N+]([O-])c1ccnc(Cc2ccc(Cl)cc2)n1 + Cl (hydrogen chloride): chlorination of the aromatic ring; -1.272
- O=[N+]([O-])c1ccnc(Cc2ccccc2)n1 + ClCl (chlorine) → O=[N+]([O-])c1ccnc(Cc2cccc(Cl)c2)n1 + Cl (hydrogen chloride): chlorination of the aromatic ring; -1.275
- O=[N+]([O-])c1ccnc(Cc2ccccc2)n1 + C (methane) → Cc1ccccc1 (toluene) + Cc1nccc([N+](=O)[O-])n1: exchange of groups with methane; 0.109
- O=[N+]([O-])c1ccnc(Cc2ccccc2)n1 + ClCl (chlorine) → O=[N+]([O-])c1ccnc(C(Cl)c2ccccc2)n1 + Cl (hydrogen chloride): chlorination of a saturated carbon; -1.122
- O=[N+]([O-])c1ccnc(S)n1 + O[N+](=O)[O-] (nitric acid) → O=[N+]([O-])c1cnc(S)nc1[N+](=O)[O-] + O (water): nitration of the aromatic ring with nitric acid; -0.774
- O=[N+]([O-])c1ccnc(S)n1 + O[N+](=O)[O-] (nitric acid) → O=[N+]([O-])c1cc([N+](=O)[O-])nc(S)n1 + O (water): nitration of the aromatic ring with nitric acid; -1.006
- O=[N+]([O-])c1ccnc(S)n1 + 3 [H][H] (hydrogen) → Nc1ccnc(S)n1 + 2 O (water): reduction of the nitro group with hydrogen; -5.354
- O=[N+]([O-])c1ccnc(S)n1 + ClCl (chlorine) → O=[N+]([O-])c1nc(S)ncc1Cl + Cl (hydrogen chloride): chlorination of the aromatic ring; -0.964
- O=[N+]([O-])c1nccc(C2CC2)n1 + [H][H] (hydrogen) → CC(C)c1ccnc([N+](=O)[O-])n1: opening of the three-membered ring with hydrogen; -1.492
- O=[N+]([O-])c1nccc(C2CC2)n1 + ClCl (chlorine) → O=[N+]([O-])c1nccc(C2(Cl)CC2)n1 + Cl (hydrogen chloride): chlorination of a saturated carbon; -1.173
- O=[N+]([O-])c1nccc(C2CC2)n1 + [H][H] (hydrogen) → CCCc1ccnc([N+](=O)[O-])n1: opening of the three-membered ring with hydrogen; -1.450
- O=[N+]([O-])c1nccc(C2CC2)n1 + O[N+](=O)[O-] (nitric acid) → O=[N+]([O-])c1ncc([N+](=O)[O-])c(C2CC2)n1 + O (water): nitration of the aromatic ring with nitric acid; -0.936